**Bonds broken and formed, computed (isolated molecules, 298.15 K, bond dissociation enthalpies in kcal/mol, ±0.5 kcal/mol)**

COC(C)(OC)C(C)(C)C + hydrogen fluoride (F) -> fluoromethane (CF) + COC(C)(O)C(C)(C)C
Broken: C-O in COC(C)(OC)C(C)(C)C 79.0, F-H in hydrogen fluoride (F) 136.3
Formed: C-F in fluoromethane (CF) 110.3, O-H in COC(C)(O)C(C)(C)C 105.6
ΔH = 215.3 - 215.9 = -0.6 kcal/mol

C=CCOC(S)C=C + ammonia (N) -> C=CN + C=CCOCS
Broken: C-C in C=CCOC(S)C=C 96.1, N-H in ammonia (N) 107.2
Formed: C-N in C=CN 102.1, C-H in C=CCOCS 93.9
ΔH = 203.3 - 196.0 = 7.3 kcal/mol